Effects of one substituent (calculated, gas phase):

Length of the C-C bond

substituent       molecule                       length of the C-C bond (Å)
H                 O=CC(=O)C(=O)O                 1.521
trifluoromethoxy  O=C(O)C(=O)C(=O)OC(F)(F)F      1.524
4-chlorophenyl    O=C(O)C(=O)C(=O)c1ccc(Cl)cc1   1.524
4-methylphenyl    Cc1ccc(C(=O)C(=O)C(=O)O)cc1    1.524
4-cyanophenyl     N#Cc1ccc(C(=O)C(=O)C(=O)O)cc1  1.525
methylthio        CSC(=O)C(=O)C(=O)O             1.528
methyl            CC(=O)C(=O)C(=O)O              1.531
methylsulfonyl    CS(=O)(=O)C(=O)C(=O)C(=O)O     1.535

Length of the C=O bond

substituent    molecule                     length of the C=O bond (Å)
amino          CN(C[Si](C)(C)C)C(=O)CN      1.225
allyl          C=CCCC(=O)N(C)C[Si](C)(C)C   1.226
mercapto       CN(C[Si](C)(C)C)C(=O)CS      1.226
dimethylamino  CN(C)CC(=O)N(C)C[Si](C)(C)C  1.227
H              CC(=O)N(C)C[Si](C)(C)C       1.228
aminomethyl    CN(C[Si](C)(C)C)C(=O)CCN     1.232